# Electron affinities of radicals, computed (gas phase, 298.15 K, ±0.5 kcal/mol)

radical	anion	electron affinity (kcal/mol)
CC(C)(C)C1CO[C](C(=O)O)C1	CC(C)(C)C1CO[C-](C(=O)O)C1	26.7
C#CC[N]CCO	C#CC[N-]CCO	35.5
CC(=O)CC(=O)N[O]	CC(=O)CC(=O)N[O-]	48.2
C#CCNCC[O]	C#CCNCC[O-]	49.3
CC(=O)CC(=O)[N]O	CC(=O)CC(=O)[N-]O	64.9
[CH2]C(=O)CC(=O)NO	[CH2-]C(=O)CC(=O)NO	66.6
CC(=O)[CH]C(=O)NO	CC(=O)[CH-]C(=O)NO	69.7
[C]#CCNCCO	[C-]#CCNCCO	74.3
C#CCCC(=O)[CH]C(=O)O	C#CCCC(=O)[CH-]C(=O)O	78.7
[C]#CCCC(=O)CC(=O)O	[C-]#CCCC(=O)CC(=O)O	83.3
CC(C)(C)C1COC(C([O])=O)C1	CC(C)(C)C1COC(C(=O)[O-])C1	83.8
C#CCCC(=O)CC([O])=O	C#CCCC(=O)CC(=O)[O-]	92.7